**Calculated conformers (gas phase, atoms numbered as in the SMILES, hydrogens last, machine-learned potential, ±0.4 kJ/mol)**

C=C[C@H]1CC[C@H](O)C[C@H](/C=N\[C@H]2CCNCS2)N1

conformer,shape,relative energy (kJ/mol)
1,C1-C2-C3-C4 118°; C5-C6-O7-H28 52°; C8-C9-C10-N11 83°; C10-N11-C12-C13 133°; N11 on C12 axial,0.00
2,C1-C2-C3-C4 13°; C5-C6-O7-H28 167°; C8-C9-C10-N11 71°; C10-N11-C12-C13 127°; N11 on C12 axial,5.71
3,C1-C2-C3-C4 2°; C5-C6-O7-H28 -67°; C8-C9-C10-N11 114°; C10-N11-C12-C13 168°,13.36
4,C1-C2-C3-C4 -143°; C5-C6-O7-H28 62°; C8-C9-C10-N11 -38°; C10-N11-C12-C13 166°; N11 on C12 axial,14.59
5,C1-C2-C3-C4 105°; C5-C6-O7-H28 -179°; C8-C9-C10-N11 109°; C10-N11-C12-C13 166°,15.32

C=C[C@H]1CC[C@H](O)C[C@@H](/C=N/[C@@H]2CCNCS2)N1

conformer,shape,relative energy (kJ/mol)
1,C1-C2-C3-C4 -114°; C5-C6-O7-H28 52°; C8-C9-C10-N11 128°; C10-N11-C12-C13 122°; N11 on C12 equatorial; hydrogen bond N18-H···N11 2.14 Å,0.00
2,C1-C2-C3-C4 5°; C5-C6-O7-H28 -68°; C8-C9-C10-N11 135°; C10-N11-C12-C13 120°; N11 on C12 equatorial; hydrogen bond N18-H···N11 2.15 Å,10.00
3,C1-C2-C3-C4 -136°; C5-C6-O7-H28 177°; C8-C9-C10-N11 -6°; C10-N11-C12-C13 -130°; N11 on C12 equatorial,12.18
4,C1-C2-C3-C4 116°; C5-C6-O7-H28 -174°; C8-C9-C10-N11 -4°; C10-N11-C12-C13 121°; N11 on C12 equatorial,14.07
5,C1-C2-C3-C4 119°; C5-C6-O7-H28 174°; C8-C9-C10-N11 -124°; C10-N11-C12-C13 -132°; N11 on C12 equatorial,15.96

C=C[C@H]1CC[C@H](O)C[C@@H](/C=N\[C@H]2CCNCS2)N1

conformer,shape,relative energy (kJ/mol)
1,C1-C2-C3-C4 -133°; C5-C6-O7-H28 52°; C8-C9-C10-N11 -87°; C10-N11-C12-C13 156°; N11 on C12 axial,0.00
2,C1-C2-C3-C4 -113°; C5-C6-O7-H28 60°; C8-C9-C10-N11 -135°; C10-N11-C12-C13 163°; N11 on C12 axial,7.42
3,C1-C2-C3-C4 120°; C5-C6-O7-H28 -59°; C8-C9-C10-N11 -134°; C10-N11-C12-C13 165°; N11 on C12 axial,9.55
4,C1-C2-C3-C4 4°; C5-C6-O7-H28 57°; C8-C9-C10-N11 -124°; C10-N11-C12-C13 162°; N11 on C12 equatorial,17.21
5,C1-C2-C3-C4 -116°; C5-C6-O7-H28 59°; C8-C9-C10-N11 -126°; C10-N11-C12-C13 164°; N11 on C12 equatorial,17.86